## Computed reaction enthalpies from bond strengths (isolated molecules, 298.15 K, bond dissociation enthalpies in kJ/mol, ±3 kJ/mol)

NC(=O)c1cccc(Cc2ccccc2)c1 + OO -> Oc1ccccc1 + NC(=O)c1cccc(CO)c1
Broken: C-C in NC(=O)c1cccc(Cc2ccccc2)c1 381.4, O-O in OO 209.5
Formed: C-O in Oc1ccccc1 465.9, C-O in NC(=O)c1cccc(CO)c1 341.5
ΔH = 590.9 - 807.4 = -216.5 kJ/mol